# Bond lengths and angles, calculated (isolated molecules, atoms numbered as in the SMILES, hydrogens last)

## CP(C)/C=C/[C@@H]1CC[C@H](F)[C@@H](S)[C@@H](O)C1

bond: length (Å)
- C1-P2: 1.840
- P2-C3: 1.840
- P2-C4: 1.813
- C4=C5: 1.336
- C5-C6: 1.501
- C6-C7: 1.539
- C7-C8: 1.528
- C8-C9: 1.515
- C9-F10: 1.401
- C9-C11: 1.516
- C11-S12: 1.827
- C11-C13: 1.533
- C13-O14: 1.418
- C13-C15: 1.524
- C15-C6: 1.536
- C1-H16: 1.090
- C1-H17: 1.091
- C1-H18: 1.089
- C3-H19: 1.090
- C3-H20: 1.089
- C3-H21: 1.091
- C4-H22: 1.090
- C5-H23: 1.089
- C6-H24: 1.090
- C7-H25: 1.090
- C7-H26: 1.090
- C8-H27: 1.093
- C8-H28: 1.090
- C9-H29: 1.091
- C11-H30: 1.091
- S12-H31: 1.336
- C13-H32: 1.097
- O14-H33: 0.963
- C15-H34: 1.090
- C15-H35: 1.093

angle: value (degrees)
- C1-P2-C3: 98.3
- C1-P2-C4: 99.0
- C3-P2-C4: 99.1
- P2-C4-C5: 122.1
- C4-C5-C6: 125.2
- C5-C6-C7: 110.3
- C5-C6-C15: 107.9
- C7-C6-C15: 115.2
- C6-C7-C8: 115.9
- C7-C8-C9: 112.1
- C8-C9-F10: 107.9
- C8-C9-C11: 115.5
- F10-C9-C11: 106.8
- C9-C11-S12: 111.0

## O=C(O)[C@@H](C(=O)c1ccccc1)c1nccnc1NO

bond: length (Å)
- O1=C2: 1.198
- C2-O3: 1.343
- C2-C4: 1.521
- C4-C5: 1.529
- C5=O6: 1.216
- C5-C7: 1.484
- C7:C8: 1.398
- C8:C9: 1.386
- C9:C10: 1.393
- C10:C11: 1.390
- C11:C12: 1.390
- C4-C13: 1.509
- C13:N14: 1.317
- N14:C15: 1.347
- C15:C16: 1.377
- C16:N17: 1.341
- N17:C18: 1.326
- C18-N19: 1.372
- N19-O20: 1.406
- C12:C7: 1.396
- C18:C13: 1.421
- O3-H21: 0.966
- C4-H22: 1.089
- C8-H23: 1.080
- C9-H24: 1.080
- C10-H25: 1.081
- C11-H26: 1.080
- C12-H27: 1.081
- C15-H28: 1.080
- C16-H29: 1.081
- N19-H30: 1.017
- O20-H31: 0.974

angle: value (degrees)
- O1-C2-O3: 123.9
- O1-C2-C4: 125.3
- O3-C2-C4: 110.6
- C2-C4-C5: 110.6
- C2-C4-C13: 114.0
- C5-C4-C13: 110.4
- C4-C5-O6: 119.7
- C4-C5-C7: 119.0
- O6-C5-C7: 121.3
- C5-C7-C8: 117.8
- C5-C7-C12: 122.3
- C8-C7-C12: 119.9
- C7-C8-C9: 120.0
- C8-C9-C10: 120.0

## C=C[C@@H](N/C=C\C1CCC1)C(=O)O

bond: length (Å)
- C1=C2: 1.330
- C2-C3: 1.512
- C3-N4: 1.438
- N4-C5: 1.389
- C5=C6: 1.340
- C6-C7: 1.498
- C7-C8: 1.561
- C8-C9: 1.544
- C9-C10: 1.544
- C3-C11: 1.517
- C11=O12: 1.202
- C11-O13: 1.343
- C10-C7: 1.546
- C1-H14: 1.080
- C1-H15: 1.080
- C2-H16: 1.082
- C3-H17: 1.100
- N4-H18: 1.009
- C5-H19: 1.082
- C6-H20: 1.081
- C7-H21: 1.093
- C8-H22: 1.090
- C8-H23: 1.089
- C9-H24: 1.088
- C9-H25: 1.087
- C10-H26: 1.089
- C10-H27: 1.089
- O13-H28: 0.965

angle: value (degrees)
- C1-C2-C3: 123.5
- C2-C3-N4: 113.6
- C2-C3-C11: 110.4
- N4-C3-C11: 108.4
- C3-N4-C5: 118.4
- N4-C5-C6: 124.0
- C5-C6-C7: 122.4
- C6-C7-C8: 113.7
- C6-C7-C10: 113.5
- C8-C7-C10: 87.7
- C7-C8-C9: 88.3
- C8-C9-C10: 88.4
- C9-C10-C7: 88.9
- C3-C11-O12: 125.0

## CO/C(CC1CCC1)=N/CC(C)=O

bond: length (Å)
- C1-O2: 1.426
- O2-C3: 1.349
- C3-C4: 1.504
- C4-C5: 1.521
- C5-C6: 1.544
- C6-C7: 1.545
- C7-C8: 1.545
- C3=N9: 1.270
- N9-C10: 1.446
- C10-C11: 1.524
- C11-C12: 1.503
- C11=O13: 1.211
- C8-C5: 1.546
- C1-H14: 1.088
- C1-H15: 1.085
- C1-H16: 1.088
- C4-H17: 1.091
- C4-H18: 1.089
- C5-H19: 1.092
- C6-H20: 1.091
- C6-H21: 1.088
- C7-H22: 1.088
- C7-H23: 1.087
- C8-H24: 1.090
- C8-H25: 1.089
- C10-H26: 1.094
- C10-H27: 1.092
- C12-H28: 1.091
- C12-H29: 1.089
- C12-H30: 1.085

angle: value (degrees)
- C1-O2-C3: 115.7
- O2-C3-C4: 110.6
- O2-C3-N9: 120.1
- C4-C3-N9: 129.3
- C3-C4-C5: 111.2
- C4-C5-C6: 118.6
- C4-C5-C8: 118.7
- C6-C5-C8: 88.2
- C5-C6-C7: 88.1
- C6-C7-C8: 88.2
- C7-C8-C5: 88.0
- C3-N9-C10: 118.9
- N9-C10-C11: 112.8
- C10-C11-C12: 117.8

## CO/C(CC1CCC1)=N\CC(C)=O

bond: length (Å)
- C1-O2: 1.422
- O2-C3: 1.362
- C3-C4: 1.502
- C4-C5: 1.511
- C5-C6: 1.546
- C6-C7: 1.545
- C7-C8: 1.545
- C3=N9: 1.266
- N9-C10: 1.449
- C10-C11: 1.518
- C11-C12: 1.503
- C11=O13: 1.212
- C8-C5: 1.543
- C1-H14: 1.089
- C1-H15: 1.089
- C1-H16: 1.085
- C4-H17: 1.095
- C4-H18: 1.094
- C5-H19: 1.089
- C6-H20: 1.091
- C6-H21: 1.088
- C7-H22: 1.089
- C7-H23: 1.087
- C8-H24: 1.092
- C8-H25: 1.086
- C10-H26: 1.092
- C10-H27: 1.095
- C12-H28: 1.085
- C12-H29: 1.090
- C12-H30: 1.089

angle: value (degrees)
- C1-O2-C3: 119.6
- O2-C3-C4: 118.8
- O2-C3-N9: 119.9
- C4-C3-N9: 121.3
- C3-C4-C5: 113.1
- C4-C5-C6: 117.6
- C4-C5-C8: 118.9
- C6-C5-C8: 88.2
- C5-C6-C7: 88.2
- C6-C7-C8: 88.2
- C7-C8-C5: 88.3
- C3-N9-C10: 117.3
- N9-C10-C11: 112.5
- C10-C11-C12: 118.3

## C=CO[C@@H](/C=C\CC#N)C(=C)C

bond: length (Å)
- C1=C2: 1.333
- C2-O3: 1.357
- O3-C4: 1.427
- C4-C5: 1.508
- C5=C6: 1.333
- C6-C7: 1.507
- C7-C8: 1.464
- C8#N9: 1.156
- C4-C10: 1.509
- C10=C11: 1.333
- C10-C12: 1.497
- C1-H13: 1.078
- C1-H14: 1.078
- C2-H15: 1.081
- C4-H16: 1.094
- C5-H17: 1.084
- C6-H18: 1.083
- C7-H19: 1.093
- C7-H20: 1.086
- C11-H21: 1.081
- C11-H22: 1.081
- C12-H23: 1.091
- C12-H24: 1.087
- C12-H25: 1.090

angle: value (degrees)
- C1-C2-O3: 128.1
- C2-O3-C4: 116.9
- O3-C4-C5: 114.2
- O3-C4-C10: 107.1
- C5-C4-C10: 110.4
- C4-C5-C6: 129.5
- C5-C6-C7: 127.0
- C6-C7-C8: 111.0
- C7-C8-N9: 179.1
- C4-C10-C11: 119.7
- C4-C10-C12: 116.9
- C11-C10-C12: 123.4